**Conformers (calculated, isolated molecules, atoms numbered as in the SMILES, hydrogens last, machine-learned potential, ±0.1 kcal/mol)**

OB(O)[C@H]1C[C@@H]1/C=C/F

| conformer | shape | ΔE (kcal/mol) |
| --- | --- | --- |
| 1 | H10-O1-B2-O3 0°; O1-B2-O3-H11 -180°; O1-B2-C4-C5 -35°; C5-C6-C7-C8 27° | 0.00 |
| 2 | H10-O1-B2-O3 0°; O1-B2-O3-H11 179°; O1-B2-C4-C5 -38°; C5-C6-C7-C8 -98° | 0.28 |
| 3 | H10-O1-B2-O3 -179°; O1-B2-O3-H11 0°; O1-B2-C4-C5 -30°; C5-C6-C7-C8 -97° | 1.32 |
| 4 | H10-O1-B2-O3 0°; O1-B2-O3-H11 0°; O1-B2-C4-C5 145°; C5-C6-C7-C8 -98° | 2.75 |

OB(O)[C@H]1C[C@@H]1/C=C\F

| conformer | shape | ΔE (kcal/mol) |
| --- | --- | --- |
| 1 | H10-O1-B2-O3 1°; O1-B2-O3-H11 -179°; O1-B2-C4-C5 -28°; C5-C6-C7-C8 149° | 0.00 |
| 2 | H10-O1-B2-O3 180°; O1-B2-O3-H11 0°; O1-B2-C4-C5 147°; C5-C6-C7-C8 -32° | 1.55 |
| 3 | H10-O1-B2-O3 0°; O1-B2-O3-H11 180°; O1-B2-C4-C5 -34°; C5-C6-C7-C8 32° | 1.87 |
| 4 | H10-O1-B2-O3 0°; O1-B2-O3-H11 1°; O1-B2-C4-C5 151°; C5-C6-C7-C8 149° | 2.58 |

OB(O)[C@H]1C[C@H]1/C=C/S

| conformer | shape | ΔE (kcal/mol) |
| --- | --- | --- |
| 1 | H10-O1-B2-O3 2°; O1-B2-O3-H11 -179°; O1-B2-C4-C5 -19°; C5-C6-C7-C8 -150°; C7-C8-S9-H18 -143° | 0.00 |
| 2 | H10-O1-B2-O3 -175°; O1-B2-O3-H11 0°; O1-B2-C4-C5 -6°; C5-C6-C7-C8 -149°; C7-C8-S9-H18 -142° | 1.53 |

OB(O)[C@H]1C[C@H]1/C=C\S

| conformer | shape | ΔE (kcal/mol) |
| --- | --- | --- |
| 1 | H10-O1-B2-O3 169°; O1-B2-O3-H11 -2°; O1-B2-C4-C5 -54°; C5-C6-C7-C8 147°; C7-C8-S9-H18 -3° | 0.00 |
| 2 | H10-O1-B2-O3 -179°; O1-B2-O3-H11 2°; O1-B2-C4-C5 162°; C5-C6-C7-C8 -152°; C7-C8-S9-H18 179° | 0.31 |
| 3 | H10-O1-B2-O3 2°; O1-B2-O3-H11 -179°; O1-B2-C4-C5 -15°; C5-C6-C7-C8 -173°; C7-C8-S9-H18 -17° | 1.02 |
| 4 | H10-O1-B2-O3 1°; O1-B2-O3-H11 0°; O1-B2-C4-C5 -22°; C5-C6-C7-C8 -146°; C7-C8-S9-H18 -167° | 3.23 |

OB(O)/C=C/[C@H]1C[C@H]1Br

| conformer | shape | ΔE (kcal/mol) |
| --- | --- | --- |
| 1 | H10-O1-B2-O3 -180°; O1-B2-O3-H11 1°; O1-B2-C4-C5 -177°; C4-C5-C6-C7 146° | 0.00 |
| 2 | H10-O1-B2-O3 -1°; O1-B2-O3-H11 176°; O1-B2-C4-C5 170°; C4-C5-C6-C7 146° | 0.03 |
| 3 | H10-O1-B2-O3 179°; O1-B2-O3-H11 -1°; O1-B2-C4-C5 177°; C4-C5-C6-C7 20° | 1.42 |

OB(O)/C=C/[C@H]1C[C@@H]1Br

| conformer | shape | ΔE (kcal/mol) |
| --- | --- | --- |
| 1 | H10-O1-B2-O3 180°; O1-B2-O3-H11 0°; O1-B2-C4-C5 179°; C4-C5-C6-C7 147° | 0.00 |
| 2 | H10-O1-B2-O3 0°; O1-B2-O3-H11 180°; O1-B2-C4-C5 178°; C4-C5-C6-C7 146° | 0.88 |
| 3 | H10-O1-B2-O3 0°; O1-B2-O3-H11 180°; O1-B2-C4-C5 0°; C4-C5-C6-C7 -16° | 1.21 |